**Reaction energies, computed (gas phase, 298.15 K, ±0.6 kcal/mol)**

| reaction | type | ΔH (kcal/mol) | Gibbs energy of reaction (kcal/mol) |
| --- | --- | --- | --- |
| FCc1ncccc1F + ClCl → FCc1nccc(Cl)c1F + Cl | chlorination of the aromatic ring | -26.3 | -25.8 |
| O=C1CC(F)CCN1 + ClCl → O=C1NCCC(F)C1Cl + Cl | chlorination of a saturated carbon | -25.5 | -24.9 |